# Reaction thermochemistry, calculated (isolated molecules, 298.15 K, ±0.7 kcal/mol)

| reaction | type | ΔH (kcal/mol) |
| --- | --- | --- |
| CC(=O)NCOC(=O)C(N)C(C)C + C ⇌ CC + CCC(N)C(=O)OCNC(C)=O | exchange of groups with methane | 4.3 |
| CC(=O)NCOC(=O)C(N)C(C)C + ClCl ⇌ CC(=O)NCOC(=O)C(N)(Cl)C(C)C + Cl | chlorination of a saturated carbon | -30.1 |
| CC(=O)NCOC(=O)C(N)C(C)C + O ⇌ CC(=O)NCO + CC(C)C(N)C(=O)O | hydrolysis of the C(=O)-O bond | 2.8 |
| CC(=O)NCOC(=O)C(N)C(C)C + O ⇌ CC(=O)O + CC(C)C(N)C(=O)OCN | hydrolysis of the C(=O)-N bond | 3.1 |
| NCCC(N)CBr + C ⇌ CBr + CC(N)CCN | exchange of groups with methane | 4.4 |
| NCCC(N)CBr + N ⇌ NCCC(N)CN + Br | exchange of bromine for amino | 4.8 |
| NCCC(N)CBr + C ⇌ CCC(N)CBr + CN | exchange of groups with methane | 4.2 |
| NCCC(N)CBr + ClCl ⇌ NCCC(N)C(Cl)Br + Cl | chlorination of a saturated carbon | -28.5 |
| C#CCC(=O)N(C)CNC(C)=O + C ⇌ C#CCC(=O)N(C)CNC=O + CC | exchange of groups with methane | 9.1 |
| C#CCC(=O)N(C)CNC(C)=O + C ⇌ C#CC + CC(=O)NCN(C)C(C)=O | exchange of groups with methane | -0.1 |
| C#CCC(=O)N(C)CNC(C)=O + O ⇌ C#CCC(=O)O + CNCNC(C)=O | hydrolysis of the C(=O)-N bond | 9.2 |
| C#CCC(=O)N(C)CNC(C)=O + O ⇌ C#CCC(=O)N(C)CN + CC(=O)O | hydrolysis of the C(=O)-N bond | 6.3 |
| CC(=O)CC=CCc1ccccc1 + [H][H] ⇌ CC(=O)CCCCc1ccccc1 | hydrogenation of the C=C bond | -29.3 |
| CC(=O)CC=CCc1ccccc1 + CO ⇌ COC(C)(O)CC=CCc1ccccc1 | addition of methanol to the carbonyl group | -10.1 |
| CC(=O)CC=CCc1ccccc1 + Br ⇌ CC(=O)CCC(Br)Cc1ccccc1 | addition of hydrogen bromide to the C=C bond | -19.6 |
| CC(=O)CC=CCc1ccccc1 + O[N+](=O)[O-] ⇌ CC(=O)CC=CCc1ccccc1[N+](=O)[O-] + O | nitration of the aromatic ring with nitric acid | -28.9 |
| CC(=O)Oc1ccncc1C#N + ClCl ⇌ CC(=O)Oc1cc(Cl)ncc1C#N + Cl | chlorination of the aromatic ring | -29.6 |
| CC(=O)Oc1ccncc1C#N + C ⇌ C#N + CC(=O)Oc1ccncc1C | exchange of groups with methane | 6.3 |
| CC(=O)Oc1ccncc1C#N + O[N+](=O)[O-] ⇌ CC(=O)Oc1c(C#N)cncc1[N+](=O)[O-] + O | nitration of the aromatic ring with nitric acid | -21.9 |
| CC(=O)Oc1ccncc1C#N + O ⇌ CC(=O)Oc1ccncc1C(N)=O | addition of water to the C≡N bond | -19.2 |
| CNC1CCCCCCC1 + ClCl ⇌ CNC1CCCCCCC1Cl + Cl | chlorination of a saturated carbon | -31.7 |
| CNC1CCCCCCC1 + ClCl ⇌ CNC1(Cl)CCCCCCC1 + Cl | chlorination of a saturated carbon | -37.6 |
| CN=C(Cc1ccc(N)cc1)OC + [H][H] ⇌ CNC(Cc1ccc(N)cc1)OC | hydrogenation of the C=N bond | -13.9 |
| CN=C(Cc1ccc(N)cc1)OC + ClCl ⇌ CN=C(Cc1ccc(N)cc1Cl)OC + Cl | chlorination of the aromatic ring | -29.8 |
| CN=C(Cc1ccc(N)cc1)OC + ClCl ⇌ CN=C(Cc1ccc(N)c(Cl)c1)OC + Cl | chlorination of the aromatic ring | -30.6 |
| CN=C(Cc1ccc(N)cc1)OC + O[N+](=O)[O-] ⇌ CN=C(Cc1ccc(N)cc1[N+](=O)[O-])OC + O | nitration of the aromatic ring with nitric acid | -29.3 |
| COC1CCCC1O ⇌ COC1CCCC1=O + [H][H] | loss of hydrogen from the alcohol | 15.6 |
| COC1CCCC1O ⇌ COC1C=CCC1 + O | loss of water | 10.3 |
| COC1CCCC1O + ClCl ⇌ COC1CCC(Cl)C1O + Cl | chlorination of a saturated carbon | -31.6 |
| COC1CCCC1O + ClCl ⇌ COC1(Cl)CCCC1O + Cl | chlorination of a saturated carbon | -35.9 |